Bonds broken and formed, computed (gas phase, 298.15 K, bond dissociation enthalpies in kJ/mol, ±2 kJ/mol):

O=S(=O)(O)OCF + C -> CS(=O)(=O)OCF + O
Broken: S-O in O=S(=O)(O)OCF 391, C-H in C 438
Formed: S-C in CS(=O)(=O)OCF 336, O-H in O 496
ΔH = 829 - 832 = -3 kJ/mol

C[Si](C)(C)CON=O + N -> C[Si](C)(C)CN + O=NO
Broken: C-O in C[Si](C)(C)CON=O 229, N-H in N 449
Formed: C-N in C[Si](C)(C)CN 335, O-H in O=NO 330
ΔH = 678 - 665 = 13 kJ/mol